**Reaction thermochemistry, computed (isolated molecules, 298.15 K, ±3 kJ/mol)**

reaction	type	heat of reaction (kJ/mol)	Gibbs energy of reaction (kJ/mol)
C#CC1CCCC1C + ClCl (chlorine) → C#CC1(Cl)CCCC1C + Cl (hydrogen chloride)	chlorination of a saturated carbon	-124.6	-119.5
C#CC1CCCC1C + ClCl (chlorine) → C#CC1CCC(Cl)C1C + Cl (hydrogen chloride)	chlorination of a saturated carbon	-132.0	-127.7
C#CC1CCCC1C + [H][H] (hydrogen) → C=CC1CCCC1C	hydrogenation of the C#C bond to C=C	-167.7	-130.9
C#CC1CCCC1C + C (methane) → C#C (acetylene) + CC1CCCC1C	exchange of groups with methane	31.4	33.6
C#CC1CCCC1C#C + ClCl (chlorine) → C#CC1CCCC1(Cl)C#C + Cl (hydrogen chloride)	chlorination of a saturated carbon	-120.7	-118.3
C#CC1CCCC1C#C + [H][H] (hydrogen) → C#CC1CCCC1C=C	hydrogenation of the C#C bond to C=C	-173.1	-138.8
C#CC1CCCC1C#C + ClCl (chlorine) → C#CC1CC(Cl)CC1C#C + Cl (hydrogen chloride)	chlorination of a saturated carbon	-129.6	-127.2
C#CC1CCCC1C#C + C (methane) → C#C (acetylene) + C#CC1CCCC1C	exchange of groups with methane	21.9	20.1
C#CC1CCCC1C(=O)O + C (methane) → C#C (acetylene) + CC1CCCC1C(=O)O	exchange of groups with methane	25.3	25.6
C#CC1CCCC1C(=O)O + [H][H] (hydrogen) → C=CC1CCCC1C(=O)O	hydrogenation of the C#C bond to C=C	-169.6	-133.0
C#CC1CCCC1C(=O)O + C (methane) → C#CC1CCCC1C + O=CO (formic acid)	exchange of groups with methane	34.5	24.5
C#CC1CCCC1C(=O)O + ClCl (chlorine) → C#CC1C(Cl)CCC1C(=O)O + Cl (hydrogen chloride)	chlorination of a saturated carbon	-128.3	-125.8
C#CC1CCCC1C(C)=O + NO (hydroxylamine) → C#CC1CCCC1C(C)=NO + O (water)	oxime formation	-42.3	-36.8
C#CC1CCCC1C(C)=O + CN (methylamine) → C#CC1CCCC1C(C)=NC + O (water)	imine formation with methylamine	2.5	8.2
C#CC1CCCC1C(C)=O + C (methane) → C#CC1CCCC1C + CC=O (acetaldehyde)	exchange of groups with methane	37.7	27.5
C#CC1CCCC1C(C)=O + CO (methanol) → C#CC1CCCC1C(C)(O)OC	addition of methanol to the carbonyl group	-41.0	16.8
C#CC1CCCC1C(C)C + [H][H] (hydrogen) → C=CC1CCCC1C(C)C	hydrogenation of the C#C bond to C=C	-163.8	-128.6
C#CC1CCCC1C(C)C + ClCl (chlorine) → C#CC1CCCC1C(C)(C)Cl + Cl (hydrogen chloride)	chlorination of a saturated carbon	-142.0	-136.2
C#CC1CCCC1C(C)C + ClCl (chlorine) → C#CC1C(Cl)CCC1C(C)C + Cl (hydrogen chloride)	chlorination of a saturated carbon	-131.1	-128.1
C#CC1CCCC1C(C)C + C (methane) → C#CC1CCCC1CC + CC (ethane)	exchange of groups with methane	16.5	9.8
C#CC1CCCC1C1CC1 + [H][H] (hydrogen) → C#CC1CCCC1CCC	opening of the three-membered ring with hydrogen	-151.2	-120.1
C#CC1CCCC1C1CC1 + ClCl (chlorine) → C#CC1CCCC1C1(Cl)CC1 + Cl (hydrogen chloride)	chlorination of a saturated carbon	-131.3	-126.8
C#CC1CCCC1C1CC1 + [H][H] (hydrogen) → C=CC1CCCC1C1CC1	hydrogenation of the C#C bond to C=C	-168.9	-133.6
C#CC1CCCC1C1CC1 + ClCl (chlorine) → C#CC1CCCC1(Cl)C1CC1 + Cl (hydrogen chloride)	chlorination of a saturated carbon	-135.7	-131.2